# Computed conformers of Cc1ccc(CC[C@@H](Br)[C@H]2CO2)cc1 (gas phase, atoms numbered as in the SMILES, hydrogens last, from a machine-learned potential, ±0.004 eV)

conformer: shape | relative energy (eV)
1: C4-C5-C6-C7 77°; C5-C6-C7-C8 59°; C6-C7-C8-Br9 65°; C7-C8-C10-C11 92° | 0.000
2: C4-C5-C6-C7 73°; C5-C6-C7-C8 57°; C6-C7-C8-Br9 67°; C7-C8-C10-C11 -25° | 0.007
3: C4-C5-C6-C7 91°; C5-C6-C7-C8 178°; C6-C7-C8-Br9 70°; C7-C8-C10-C11 -23° | 0.045
4: C4-C5-C6-C7 73°; C5-C6-C7-C8 58°; C6-C7-C8-Br9 65°; C7-C8-C10-C11 -139° | 0.046
5: C4-C5-C6-C7 -49°; C5-C6-C7-C8 -60°; C6-C7-C8-Br9 175°; C7-C8-C10-C11 100° | 0.052